Computed isomers (gas phase, 298.15 K):

C14H18N4O4 (±0.014 eV):

isomer: enthalpy above the lowest of these (eV)
- CC(=O)NCC(=O)[C@H]1CCC[C@H](C(=O)Nc2cccnn2)O1: 0.041
- CC(=O)NCC(=O)[C@H]1CCC[C@@H](C(=O)Nc2cccnn2)O1: 0.000

C10H8BrNO3S (±0.011 eV):

- C#C/C(=C/c1ccc(O)c(Br)c1)S(N)(=O)=O: 0.230
- C#C/C(=C\c1ccc(O)c(Br)c1)S(N)(=O)=O: 0.000

C9H14O2 (±0.009 eV):

- C=CC/C=C\OCC(=C)CO: 0.005
- C=CC/C=C/OCC(=C)CO: 0.000

C12H19N3O (±0.011 eV):

- CN(c1[nH]ccc1/C=N/O)C1CCCCC1: 0.000
- CN(c1[nH]ccc1/C=N\O)C1CCCCC1: 0.030

C18H25N5O (±0.015 eV):

- O=C(N[C@H]1CCCCc2nncnc21)N[C@]12CC[C@H]1C[C@@H]1C[C@H]1C2: 0.572
- O=C(N[C@H]1CCCCc2nncnc21)N[C@]12CC[C@@H]1C[C@@H]1C[C@@H]1C2: 0.000

C12H12N2O (±0.011 eV):

- NC(=O)/C=C/C=C\C=C/c1ccncc1: 0.176
- NC(=O)/C=C/C=C/C=C\c1ccncc1: 0.112
- NC(=O)/C=C/C=C/C=C/c1ccncc1: 0.000
- NC(=O)/C=C/C=C\C=C\c1ccncc1: 0.057

C16H18N2O (±0.013 eV):

- C(=N\c1ccc2ccccc2c1)/[C@H]1CCNCOC1: 0.000
- C(=N/c1ccc2ccccc2c1)/[C@H]1CCNCOC1: 0.090

C10H10N2O (±0.02 eV):

- C=C(/C=C/C(N)=O)c1ccncc1: 1.055
- COc1ccc2ccc(N)nc2c1: 0.323
- CC#CC[C@H](N=O)c1ccncc1: 4.582
- N#Cc1cccc(CCC(N)=O)c1: 0.000
- COc1cncc2cc(C)ncc12: 0.947